**Addition of methanol to the carbonyl group with CO by substituent, computed (isolated molecules, 298.15 K, ±0.03 eV)**

substituent: molecule | product | reaction enthalpy (eV)
carbamoyl: NC(=O)CC(=O)Cc1ccc(Cl)cc1 | COC(O)(CC(N)=O)Cc1ccc(Cl)cc1 | -0.558
acetoxy: CC(=O)OCC(=O)Cc1ccc(Cl)cc1 | COC(O)(COC(C)=O)Cc1ccc(Cl)cc1 | -0.495
oxiranyl: O=C(Cc1ccc(Cl)cc1)CC1CO1 | COC(O)(Cc1ccc(Cl)cc1)CC1CO1 | -0.480
hydroxy: O=C(CO)Cc1ccc(Cl)cc1 | COC(O)(CO)Cc1ccc(Cl)cc1 | -0.466
H: CC(=O)Cc1ccc(Cl)cc1 | COC(C)(O)Cc1ccc(Cl)cc1 | -0.454
dimethylphosphino: CP(C)CC(=O)Cc1ccc(Cl)cc1 | COC(O)(Cc1ccc(Cl)cc1)CP(C)C | -0.386
trimethylsilyl: C[Si](C)(C)CC(=O)Cc1ccc(Cl)cc1 | COC(O)(Cc1ccc(Cl)cc1)C[Si](C)(C)C | -0.276